**Deprotonation enthalpies of CC(=O)CCCCCC(F)(F)F (computed, gas phase, 298.15 K, machine-learned potential, ±0.02 eV)**

| ion formed | atom | deprotonation enthalpy (eV) |
| --- | --- | --- |
| CC(=O)[CH-]CCCCC(F)(F)F | C | 15.456 |
| [CH2-]C(=O)CCCCCC(F)(F)F | C | 15.595 |